## Conformers, calculated (gas phase, atoms numbered as in the SMILES, hydrogens last, machine-learned potential, ±0.004 eV)

### Cc1nc(Oc2n[nH]cc2S(N)(=O)=O)ns1

conformer,shape,relative energy (eV)
1,N3-C4-O5-C6 -174°; C4-O5-C6-N7 -125°; C9-C10-S11-N12 90°; C10-S11-N12-H22 53°; hydrogen bond N12-H···N15 2.17 Å,0.000
2,N3-C4-O5-C6 -51°; C4-O5-C6-N7 131°; C9-C10-S11-N12 130°; C10-S11-N12-H22 -63°; hydrogen bond N12-H···N15 2.23 Å,0.032
3,N3-C4-O5-C6 173°; C4-O5-C6-N7 124°; C9-C10-S11-N12 -82°; C10-S11-N12-H22 -73°; hydrogen bond N12-H···N15 2.29 Å,0.064
4,N3-C4-O5-C6 -49°; C4-O5-C6-N7 129°; C9-C10-S11-N12 129°; C10-S11-N12-H22 98°,0.086
5,N3-C4-O5-C6 6°; C4-O5-C6-N7 -126°; C9-C10-S11-N12 81°; C10-S11-N12-H22 -163°; hydrogen bond N12-H···N3 2.27 Å,0.136

### CC(=O)OCCCC1CCC1

conformer,shape,relative energy (eV)
1,C1-C2-O4-C5 180°; C2-O4-C5-C6 -179°; O4-C5-C6-C7 63°; C5-C6-C7-C8 178°; C6-C7-C8-C9 -68°,0.000
2,C1-C2-O4-C5 180°; C2-O4-C5-C6 178°; O4-C5-C6-C7 -64°; C5-C6-C7-C8 -180°; C6-C7-C8-C9 -67°,0.001
3,C1-C2-O4-C5 179°; C2-O4-C5-C6 -82°; O4-C5-C6-C7 -178°; C5-C6-C7-C8 178°; C6-C7-C8-C9 -173°,0.003
4,C1-C2-O4-C5 -180°; C2-O4-C5-C6 -83°; O4-C5-C6-C7 -60°; C5-C6-C7-C8 -180°; C6-C7-C8-C9 -66°,0.006
5,C1-C2-O4-C5 179°; C2-O4-C5-C6 177°; O4-C5-C6-C7 -61°; C5-C6-C7-C8 -62°; C6-C7-C8-C9 -64°,0.011